# Computed effects of one substituent (gas phase, 298.15 K, from a machine-learned potential, ±2 kJ/mol)

## Bond dissociation enthalpy

{"substituent": "isopropenyl", "molecule": "C=C(C)CC(=O)CC(O)c1ccccc1", "product": "C=C(C)CC(=O)CC([O])c1ccccc1 + [H]", "bond_dissociation_enthalpy_kj_per_mol": 450}
{"substituent": "isopropyl", "molecule": "CC(C)CC(=O)CC(O)c1ccccc1", "product": "CC(C)CC(=O)CC([O])c1ccccc1 + [H]", "bond_dissociation_enthalpy_kj_per_mol": 450}
{"substituent": "amino", "molecule": "NCC(=O)CC(O)c1ccccc1", "product": "NCC(=O)CC([O])c1ccccc1 + [H]", "bond_dissociation_enthalpy_kj_per_mol": 451}
{"substituent": "acetyl", "molecule": "CC(=O)CC(=O)CC(O)c1ccccc1", "product": "CC(=O)CC(=O)CC([O])c1ccccc1 + [H]", "bond_dissociation_enthalpy_kj_per_mol": 452}
{"substituent": "H", "molecule": "CC(=O)CC(O)c1ccccc1", "product": "CC(=O)CC([O])c1ccccc1 + [H]", "bond_dissociation_enthalpy_kj_per_mol": 454}
{"substituent": "methoxycarbonyl", "molecule": "COC(=O)CC(=O)CC(O)c1ccccc1", "product": "COC(=O)CC(=O)CC([O])c1ccccc1 + [H]", "bond_dissociation_enthalpy_kj_per_mol": 456}
{"substituent": "propynyl", "molecule": "CC#CCC(=O)CC(O)c1ccccc1", "product": "CC#CCC(=O)CC([O])c1ccccc1 + [H]", "bond_dissociation_enthalpy_kj_per_mol": 456}
{"substituent": "carboxymethyl", "molecule": "O=C(O)CCC(=O)CC(O)c1ccccc1", "product": "[O]C(CC(=O)CCC(=O)O)c1ccccc1 + [H]", "bond_dissociation_enthalpy_kj_per_mol": 460}

## Proton affinity

{"substituent": "bromo", "molecule": "CS(=O)(=O)N1CC(Br)CC1=O", "product": "CS(=O)(=O)N1CC(Br)CC1=[OH+]", "proton_affinity_kj_per_mol": 860}
{"substituent": "mercapto", "molecule": "CS(=O)(=O)N1CC(S)CC1=O", "product": "CS(=O)(=O)N1CC(S)CC1=[OH+]", "proton_affinity_kj_per_mol": 869}
{"substituent": "ethynyl", "molecule": "C#CC1CC(=O)N(S(C)(=O)=O)C1", "product": "C#CC1CC(=[OH+])N(S(C)(=O)=O)C1", "proton_affinity_kj_per_mol": 871}
{"substituent": "carboxy", "molecule": "CS(=O)(=O)N1CC(C(=O)O)CC1=O", "product": "CS(=O)(=O)N1CC(C(=O)O)CC1=[OH+]", "proton_affinity_kj_per_mol": 876}
{"substituent": "isopropyl", "molecule": "CC(C)C1CC(=O)N(S(C)(=O)=O)C1", "product": "CC(C)C1CC(=[OH+])N(S(C)(=O)=O)C1", "proton_affinity_kj_per_mol": 883}
{"substituent": "methoxycarbonyl", "molecule": "COC(=O)C1CC(=O)N(S(C)(=O)=O)C1", "product": "COC(=O)C1CC(=[OH+])N(S(C)(=O)=O)C1", "proton_affinity_kj_per_mol": 884}
{"substituent": "tert-butyl", "molecule": "CC(C)(C)C1CC(=O)N(S(C)(=O)=O)C1", "product": "CC(C)(C)C1CC(=[OH+])N(S(C)(=O)=O)C1", "proton_affinity_kj_per_mol": 886}
{"substituent": "acetamido", "molecule": "CC(=O)NC1CC(=O)N(S(C)(=O)=O)C1", "product": "CC(=O)NC1CC(=[OH+])N(S(C)(=O)=O)C1", "proton_affinity_kj_per_mol": 909}